Calculated isomers of C6H3F3N8S (gas phase, 298.15 K, from a machine-learned potential, ±1.2 kJ/mol)

isomer	ΔH relative to the lowest isomer listed (kJ/mol)
FC(F)(F)c1nnc(/N=N/c2cc(S)nnn2)[nH]1	0.0
FC(F)(F)c1nnc(/N=N\c2cc(S)nnn2)[nH]1	38.3